## Bonds broken and formed, calculated (isolated molecules, 298.15 K, bond dissociation enthalpies in kJ/mol, from a machine-learned potential, ±2 kJ/mol)

COc1ccc(C(C)=O)cc1 + methane, C -> CCC(=O)c1ccc(OC)cc1 + hydrogen, [H][H]
Broken: C-H in COc1ccc(C(C)=O)cc1 405, C-H in methane, C 438
Formed: C-C in CCC(=O)c1ccc(OC)cc1 355, H-H in hydrogen, [H][H] 435
ΔH = 843 - 790 = 53 kJ/mol

C=CCOCC=CCCO + chlorine, ClCl -> C=CCOCCl + OCCC=CCl
Broken: C-C in C=CCOCC=CCCO 410, Cl-Cl in chlorine, ClCl 242
Formed: C-Cl in C=CCOCCl 351, C-Cl in OCCC=CCl 398
ΔH = 652 - 749 = -97 kJ/mol

COC(=O)C1CC(NC(C)=O)CO1 + hydrogen peroxide, OO -> CC(=O)NO + COC(=O)C1CC(O)CO1
Broken: N-C in COC(=O)C1CC(NC(C)=O)CO1 405, O-O in hydrogen peroxide, OO 210
Formed: N-O in CC(=O)NO 294, C-O in COC(=O)C1CC(O)CO1 403
ΔH = 615 - 697 = -82 kJ/mol